**Geometry (calculated, isolated molecules, Å, at the energy minimum)**

COCC[C@@H](C)OC(=O)CCN, C8H17NO3:

29
COCC[C@@H](C)OC(=O)CCN C8H17NO3
H 3.169 -0.419 -1.245
O -1.022 -0.301 0.911
C -0.822 1.814 2.051
O 0.882 -2.156 -2.319
H -2.352 2.318 3.440
C -0.413 0.728 1.093
H -0.598 0.132 -1.588
C -2.079 1.463 2.823
O 0.721 1.046 0.457
H -1.104 -2.491 -2.806
C 1.228 0.067 -0.485
C -0.409 -2.614 -1.969
H -1.742 -0.510 3.145
H -2.609 0.189 4.328
H -2.896 1.291 2.115
H 1.896 -0.657 -3.169
H 0.654 1.200 -2.210
H 3.183 0.290 0.370
H -0.806 -2.091 -1.096
H 2.887 1.318 -1.039
H 0.213 -0.771 -3.692
H 0.008 1.987 2.737
H -0.316 -3.671 -1.739
H -0.956 2.729 1.471
C 0.469 0.207 -1.793
N -1.826 0.328 3.705
C 0.879 -0.838 -2.824
H 1.051 -0.921 -0.064
C 2.709 0.333 -0.608

Rotational constants (GHz): 1.596, 0.448, 0.385

CS[C@@H](N)NC(=O)c1ccccc1, C9H12N2OS:

25
CS[C@@H](N)NC(=O)c1ccccc1 C9H12N2OS
N 0.435 -0.558 -0.289
C -0.805 -0.139 0.086
C -2.075 1.796 0.946
S 2.316 -2.116 -1.172
H 1.699 -4.361 -1.770
H 3.451 -4.123 -1.634
C -1.009 1.339 0.173
H 2.462 -4.289 -0.162
H -0.052 -2.460 -0.902
C -0.441 3.619 -0.374
H 0.605 1.916 -1.135
C -2.313 3.157 1.070
H 1.203 0.091 -0.254
H -2.704 1.067 1.437
H -3.136 3.507 1.676
H 1.427 -2.177 1.579
N 0.766 -2.640 0.967
H -0.155 -2.591 1.386
O -1.699 -0.933 0.339
C -1.495 4.071 0.412
C 2.489 -3.906 -1.176
H -1.682 5.131 0.505
C -0.197 2.256 -0.494
H 0.184 4.325 -0.901
C 0.727 -1.983 -0.312

Rotational constants (GHz): 1.931, 0.309, 0.275

O/N=C\c1cccc(CSc2ncn[nH]2)c1, C10H10N4OS:

26
O/N=C\c1cccc(CSc2ncn[nH]2)c1 C10H10N4OS
H -0.493 -2.289 1.322
S -2.164 -1.915 -0.327
H 2.229 0.525 -2.419
C -1.207 2.090 2.194
N 0.527 -1.614 -3.115
C 0.696 1.595 0.784
C -1.618 0.765 2.106
C -0.054 2.502 1.540
C -1.317 -1.581 1.259
H 2.372 2.980 0.515
N 0.316 -2.769 -1.177
C -0.757 -2.017 -1.354
H -1.262 -0.631 -2.874
N 2.420 1.738 -1.014
O 1.762 0.650 -1.589
H -1.785 2.800 2.768
C 1.882 2.113 0.086
H 2.027 -2.924 -2.460
N -0.639 -1.323 -2.500
H -2.055 -1.832 2.018
H 0.885 -0.458 0.186
C -0.865 -0.159 1.384
H 0.265 3.534 1.603
C 1.065 -2.481 -2.273
C 0.294 0.258 0.734
H -2.523 0.445 2.606

Rotational constants (GHz): 0.650, 0.453, 0.292

O=NOCc1cccs1, C5H5NO2S:

14
O=NOCc1cccs1 C5H5NO2S
H 2.404 -1.066 -2.202
S 0.211 -1.127 -1.144
C -1.441 0.359 0.563
C -0.155 0.249 -0.180
H 0.850 2.076 0.357
H -2.292 0.065 -0.050
H 2.885 1.277 -1.120
O -2.005 -2.413 2.390
C 1.750 -0.504 -1.557
N -2.030 -1.708 1.456
C 0.879 1.144 -0.189
O -1.448 -0.447 1.756
H -1.583 1.382 0.902
C 1.976 0.714 -0.983

Rotational constants (GHz): 3.283, 0.845, 0.734

C#Cc1nc(Cc2ccccc2)co1, C12H9NO:

23
C#Cc1nc(Cc2ccccc2)co1 C12H9NO
C 1.400 0.528 -2.899
C -0.504 0.385 1.268
H 0.409 -1.951 3.559
H -2.528 0.830 0.725
C 0.549 0.699 -0.963
C -2.441 -0.713 2.215
C 0.466 -0.600 -1.334
H -3.515 -0.825 2.269
N 1.155 1.415 -1.987
C -1.885 0.221 1.347
H 0.083 -1.490 -0.873
H 0.962 1.863 0.748
H 1.388 -0.290 2.019
H -2.049 -2.223 3.690
C -0.237 -1.345 2.941
C 0.103 1.362 0.298
C 2.540 0.880 -5.235
H -0.617 2.143 0.047
O 1.011 -0.729 -2.580
C -1.618 -1.499 3.014
C 0.314 -0.409 2.074
C 2.017 0.723 -4.162
H 2.999 1.025 -6.181

Rotational constants (GHz): 2.545, 0.304, 0.299

COCNS(=O)(=O)c1cccc(C#N)c1, C9H10N2O3S:

25
COCNS(=O)(=O)c1cccc(C#N)c1 C9H10N2O3S
H -0.257 -1.988 -2.034
H -0.933 0.069 2.705
C -2.529 0.453 -1.402
N 2.123 -1.017 0.489
C -1.662 1.422 -0.889
C -0.668 -1.045 -1.702
C -2.028 -0.775 -1.810
C -0.296 1.165 -0.778
H -2.695 -1.519 -2.220
H 1.829 -1.975 0.600
C -0.067 -0.498 2.380
H 0.378 1.911 -0.385
O 0.909 0.438 1.970
H 2.820 0.670 1.442
C -2.184 2.692 -0.472
H 0.300 -1.107 3.211
H 2.510 -0.752 2.479
C 0.182 -0.075 -1.181
O 2.605 0.805 -1.074
N -2.615 3.712 -0.134
S 1.906 -0.435 -1.018
H -0.365 -1.154 1.557
H -3.583 0.674 -1.484
O 2.182 -1.521 -1.898
C 2.139 -0.149 1.646

Rotational constants (GHz): 0.779, 0.431, 0.360